Computed geometry (gas phase, Å, at the energy minimum)

C[Si](C)(C)[C@H](O)/C=C/C=O, C7H14O2Si

24
C7H14O2Si
H 1.2337 -0.6516 -2.6465
H -1.5000 1.6554 -2.3673
C -1.7745 0.6113 -2.2189
H -1.1663 -2.5407 -1.5946
H -0.4075 -2.4605 -0.0092
H 1.8520 1.4919 1.6519
H -2.1000 -1.9948 -0.2067
C -0.6415 0.7835 0.5958
O 3.2238 0.1768 3.5042
C 1.1561 -0.1443 -1.6839
C 2.1395 -0.1481 3.0719
H 1.8514 -0.6232 -0.9940
H -1.7645 0.1142 -3.1898
H 1.6354 -1.0607 3.4423
O -0.2328 2.1055 0.2584
C 1.3992 0.5943 2.0514
H -1.6837 0.7757 0.9441
C -1.1140 -1.9600 -0.6724
H 1.4732 0.8898 -1.8182
H -0.2174 2.6331 1.0617
Si -0.5879 -0.2070 -1.0410
H -0.1834 -0.7704 2.0651
C 0.2052 0.1486 1.6336
H -2.7959 0.5811 -1.8378

Rotational constants (GHz): 1.938, 0.555, 0.517

C[Si](C)(C)[C@H](O)/C=C\C=O, C7H14O2Si

24
C7H14O2Si
Si 0.6607 0.5980 0.6404
C 1.5197 0.4371 -1.0044
H 1.9618 -0.5517 -1.1234
C -2.0694 -0.8871 -1.4381
H 2.3166 1.1779 -1.0889
C -0.6983 -0.7590 0.7458
C -1.2939 -1.8063 -2.2688
H -0.7124 2.3670 1.7230
H -2.4835 0.3037 0.1970
H -0.7782 2.5081 -0.0362
O -0.1917 -2.2688 -2.0226
C -0.1233 2.2873 0.8078
H 0.6439 3.0627 0.8428
H 0.0807 -2.2118 -0.2838
H -2.9544 -0.4967 -1.9247
H 0.8261 0.5945 -1.8314
H -1.1039 -0.6867 1.7600
O -0.1013 -2.0398 0.6553
H 1.3453 0.4155 3.0125
H 2.1992 -0.7540 2.0038
H 2.6922 0.9441 2.0034
C -1.8007 -0.4482 -0.1880
H -1.7693 -2.0578 -3.2294
C 1.8342 0.2719 2.0480

Rotational constants (GHz): 1.713, 0.765, 0.723

Cc1ccc(C(=O)/C=C\[C@H](O)C(C)(C)C)cc1, C15H20O2

37
C15H20O2
C 0.5780 -5.7933 -2.6323
H -0.4763 3.1808 -1.3155
C -0.6823 -2.5862 -1.0277
H 0.7977 1.7271 0.2254
H -1.5610 -1.9586 -1.0747
C -1.0216 1.0092 1.0585
H -0.4051 -6.0802 -2.9991
H -0.6497 3.8472 2.9341
C -1.1836 3.9378 1.9902
O 1.4262 -0.5708 1.0968
H -2.0121 1.3966 1.2643
C 1.5732 -4.1986 -0.9577
C -0.6214 -3.7360 -1.8072
H 1.5772 3.9862 -0.0760
C 0.9362 4.3141 0.7443
H 0.6592 5.3533 0.5626
H -1.4396 4.9866 1.8347
C 0.3910 -2.2326 -0.2117
H 1.2223 -5.6244 -3.4958
C 1.5249 -3.0491 -0.1883
H -1.4575 -3.9961 -2.4428
H -2.0063 2.9568 -0.4627
H 2.4515 -4.8303 -0.9240
C 0.1252 1.9917 1.0504
H 0.9940 -6.6287 -2.0714
H -1.7962 -0.9281 0.8621
C 0.3837 -0.9951 0.6121
H 1.2538 1.0408 2.2584
H -2.1185 3.3823 2.0713
C -1.0843 3.5390 -0.4826
C 0.5018 -4.5588 -1.7814
H 2.3547 -2.7645 0.4426
O 0.8326 1.9099 2.2785
H 1.5092 4.2611 1.6673
C -0.9084 -0.3100 0.8470
C -0.3164 3.4442 0.8340
H -1.3519 4.5767 -0.6836

Rotational constants (GHz): 1.349, 0.178, 0.170

Cc1ccc(C(=O)/C=C/C(O)O)cc1, C11H12O3

26
C11H12O3
H 0.4233 0.5031 -1.3058
H -3.4377 -2.4324 -0.3927
H 3.0014 2.9643 2.8508
O 4.3963 1.6276 2.4059
O 3.1443 2.7565 0.8064
C 0.1481 -0.1365 1.3868
O -0.0123 -0.6662 2.4726
H 2.0017 0.6151 3.1027
H -1.9820 -1.6876 1.4712
C -2.3311 -1.3803 -1.9024
H -1.0053 -0.2442 -3.1443
H 4.5212 0.8665 1.8311
H 1.2293 1.4805 0.2814
C -1.2344 -0.5543 -2.1333
H -4.1288 -1.2141 -3.0596
C -0.6950 -0.5303 0.2220
C -1.7887 -1.3691 0.4571
C -0.4255 -0.1271 -1.0855
C 3.1474 2.1933 2.0906
C -2.5949 -1.7824 -0.5891
C -3.2209 -1.8178 -3.0296
C 2.0554 1.1749 2.1773
C 1.1854 0.9166 1.1998
H -2.7186 -1.7132 -3.9889
H -3.5217 -2.8574 -2.9096
H 3.8430 3.4144 0.7850

Rotational constants (GHz): 1.848, 0.268, 0.239